Computed enthalpies of isomers (isolated molecules, 298.15 K)

**C9H14O2 (±0.2 kcal/mol)**

| isomer | relative enthalpy (kcal/mol) |
| --- | --- |
| C/C(O)=C\C(=O)CC1CCC1 | 10.1 |
| C/C(O)=C/C(=O)CC1CCC1 | 0.0 |

**C12H14 (±0.5 kcal/mol)**

| isomer | relative enthalpy (kcal/mol) |
| --- | --- |
| C=Cc1ccc(C2CC2)c(C)c1 | 36.8 |
| C#Cc1cc(C)cc(C(C)C)c1 | 40.5 |
| c1ccc2c(c1)C[C@@H]1CCC[C@H]21 | 1.6 |
| c1ccc2c(c1)[C@H]1CCCC[C@@H]21 | 29.5 |
| c1ccc2c(c1)CC[C@@H]1CC[C@H]21 | 17.8 |
| C#Cc1ccccc1C(C)(C)C | 44.2 |
| c1ccc2c(c1)C[C@H]1CC[C@H]1C2 | 17.6 |
| c1cc2c(c3c1CCC3)CCC2 | 0.0 |
| c1ccc(C2CC2)c(C2CC2)c1 | 48.0 |
| C=Cc1cccc2c1CCCC2 | 13.7 |
| CC(C)(C)C#Cc1ccccc1 | 38.9 |

**C10H10N2 (±0.5 kcal/mol)**

| isomer | relative enthalpy (kcal/mol) |
| --- | --- |
| c1cc2ccc3c(c2[nH]1)CCN3 | 0.0 |
| Cc1ccc(-c2ccn[nH]2)cc1 | 7.5 |
| C#CCc1nccc(C(=C)C)n1 | 52.3 |
| C=Cc1cc(C#N)cc(CC)n1 | 16.1 |
| Cc1ccc(C/N=C\C#N)cc1 | 23.5 |
| C1=CC(c2ccncc2)C=CN1 | 23.7 |
| c1cncc(Cc2cc[nH]c2)c1 | 9.9 |
| C#CCc1nccc(C2CC2)n1 | 59.6 |
| C=Cc1cccc2cc(N)[nH]c12 | 6.8 |
| C=Cc1ccc2c(N)c[nH]c2c1 | 10.7 |
| N#CCc1ncccc1C1CC1 | 26.9 |
| c1ccc2c3c([nH]c2c1)CCN3 | 11.6 |

**C6H9BrO (±0.18 kcal/mol)**

| isomer | relative enthalpy (kcal/mol) |
| --- | --- |
| Br[C@@H]1O[C@@H]1C1CCC1 | 0.8 |
| Br[C@@H]1O[C@H]1C1CCC1 | 0.0 |